Reaction thermochemistry (computed, gas phase, 298.15 K, ±3 kJ/mol)

| reaction | type | heat of reaction (kJ/mol) | ΔG (kJ/mol) | log10 K |
| --- | --- | --- | --- | --- |
| C#CCC(=O)CC(=O)O + CO (methanol) = C#CCC(=O)CC(=O)OC + O (water) | esterification with methanol | -22 | -17 | 3.0 |
| C#CCC(=O)CC(=O)O + CO (methanol) = C#CCC(O)(CC(=O)O)OC | addition of methanol to the carbonyl group | -57 | 0 | -0.1 |
| C#CCC(=O)CC(=O)O + CN (methylamine) = C#CCC(=O)CC(=O)NC + O (water) | condensation of the acid with methylamine | -34 | -31 | 5.5 |
| C#CCC(=O)CC(=O)O + CN (methylamine) = C#CCC(CC(=O)O)=NC + O (water) | imine formation with methylamine | -9 | -4 | 0.7 |
| C#CCC(=O)CC(=O)O + C#N (hydrogen cyanide) = C#CCC(O)(C#N)CC(=O)O | addition of hydrogen cyanide to the carbonyl group | -57 | -7 | 1.3 |
| C#CCC(=O)CC(=O)O = C#CCC(C)=O ((2-oxopropyl)acetylene) + O=C=O (carbon dioxide) | loss of carbon dioxide | -37 | -83 | 14.5 |
| C#CCC(=O)CC(=O)O + NO (hydroxylamine) = C#CCC(CC(=O)O)=NO + O (water) | oxime formation | -48 | -41 | 7.2 |
| C#CCC(=O)CC(=O)O + [H][H] (hydrogen) = C=CCC(=O)CC(=O)O | hydrogenation of the C#C bond to C=C | -169 | -131 | 23.0 |